Conformers (calculated, gas phase, atoms numbered as in the SMILES, hydrogens last, machine-learned potential, ±0.1 kcal/mol):

C=C/C=C(/C(=O)C1CC1)[N+](=O)[O-]:

conformer	shape	ΔE (kcal/mol)
1	C1-C2-C3-C4 -178°; C3-C4-C5-O6 -11°; C4-C5-C7-C8 145°; C3-C4-N10-O11 -55°	0.00
2	C1-C2-C3-C4 -180°; C3-C4-C5-O6 176°; C4-C5-C7-C8 143°; C3-C4-N10-O11 95°	1.56
3	C1-C2-C3-C4 -36°; C3-C4-C5-O6 -3°; C4-C5-C7-C8 -148°; C3-C4-N10-O11 98°	3.62

C=C/C=C/C(=O)CC(C)C:

conformer	shape	ΔE (kcal/mol)
1	C1-C2-C3-C4 179°; C3-C4-C5-O6 178°; C4-C5-C7-C8 -172°; C5-C7-C8-C9 -167°	0.00
2	C1-C2-C3-C4 -180°; C3-C4-C5-O6 0°; C4-C5-C7-C8 -172°; C5-C7-C8-C9 -168°	0.04
3	C1-C2-C3-C4 -180°; C3-C4-C5-O6 177°; C4-C5-C7-C8 -78°; C5-C7-C8-C9 174°	0.39
4	C1-C2-C3-C4 -180°; C3-C4-C5-O6 2°; C4-C5-C7-C8 71°; C5-C7-C8-C9 64°	0.49
5	C1-C2-C3-C4 -180°; C3-C4-C5-O6 0°; C4-C5-C7-C8 -180°; C5-C7-C8-C9 63°	1.45

C=C/C=C\C(=O)CC(C)C:

conformer	shape	ΔE (kcal/mol)
1	C1-C2-C3-C4 -180°; C3-C4-C5-O6 -4°; C4-C5-C7-C8 -172°; C5-C7-C8-C9 70°	0.00
2	C1-C2-C3-C4 180°; C3-C4-C5-O6 -4°; C4-C5-C7-C8 170°; C5-C7-C8-C9 167°	0.02
3	C1-C2-C3-C4 -180°; C3-C4-C5-O6 -5°; C4-C5-C7-C8 -70°; C5-C7-C8-C9 175°	0.42
4	C1-C2-C3-C4 -180°; C3-C4-C5-O6 -4°; C4-C5-C7-C8 -180°; C5-C7-C8-C9 -64°	1.51
5	C1-C2-C3-C4 180°; C3-C4-C5-O6 1°; C4-C5-C7-C8 93°; C5-C7-C8-C9 64°	1.63

CCOc1ccc2cccc([C@H](O)S[C@H]3CCCSC3)c2c1:

conformer	shape	ΔE (kcal/mol)
1	C1-C2-O3-C4 -179°; C2-O3-C4-C5 179°; C10-C11-C12-O13 18°; C11-C12-O13-H34 -112°; C11-C12-S14-C15 -156°; S14 on C15 axial	0.00
2	C1-C2-O3-C4 -78°; C2-O3-C4-C5 178°; C10-C11-C12-O13 112°; C11-C12-O13-H34 -57°; C11-C12-S14-C15 -173°; S14 on C15 axial	1.60
3	C1-C2-O3-C4 180°; C2-O3-C4-C5 1°; C10-C11-C12-O13 20°; C11-C12-O13-H34 -122°; C11-C12-S14-C15 -153°; S14 on C15 axial	1.68
4	C1-C2-O3-C4 -78°; C2-O3-C4-C5 177°; C10-C11-C12-O13 70°; C11-C12-O13-H34 -43°; C11-C12-S14-C15 -61°; S14 on C15 equatorial	3.10
5	C1-C2-O3-C4 180°; C2-O3-C4-C5 -1°; C10-C11-C12-O13 18°; C11-C12-O13-H34 58°; C11-C12-S14-C15 55°; S14 on C15 axial	3.32

CCOc1ccc2cccc([C@H](O)S[C@@H]3CCCSC3)c2c1:

conformer	shape	ΔE (kcal/mol)
1	C1-C2-O3-C4 81°; C2-O3-C4-C5 179°; C10-C11-C12-O13 18°; C11-C12-O13-H34 -168°; C11-C12-S14-C15 53°; S14 on C15 equatorial	0.00
2	C1-C2-O3-C4 178°; C2-O3-C4-C5 -179°; C10-C11-C12-O13 -116°; C11-C12-O13-H34 -45°; C11-C12-S14-C15 -168°; S14 on C15 equatorial	1.11
3	C1-C2-O3-C4 179°; C2-O3-C4-C5 -179°; C10-C11-C12-O13 -128°; C11-C12-O13-H34 46°; C11-C12-S14-C15 -178°; S14 on C15 equatorial	1.54
4	C1-C2-O3-C4 -77°; C2-O3-C4-C5 176°; C10-C11-C12-O13 18°; C11-C12-O13-H34 53°; C11-C12-S14-C15 52°; S14 on C15 equatorial	2.10
5	C1-C2-O3-C4 179°; C2-O3-C4-C5 -180°; C10-C11-C12-O13 -126°; C11-C12-O13-H34 41°; C11-C12-S14-C15 -48°; S14 on C15 equatorial	2.95

CCOc1nc(CNC(=O)OC)c2[nH]nnc2c1C:

conformer	shape	ΔE (kcal/mol)
1	C1-C2-O3-C4 180°; C2-O3-C4-N5 -1°; N5-C6-C7-N8 -110°; C6-C7-N8-C9 -91°; C7-N8-C9-O10 -2°; hydrogen bond N14-H···O10 1.95 Å	0.00
2	C1-C2-O3-C4 178°; C2-O3-C4-N5 1°; N5-C6-C7-N8 -109°; C6-C7-N8-C9 -90°; C7-N8-C9-O10 -3°; hydrogen bond N14-H···O10 1.95 Å	0.00
3	C1-C2-O3-C4 79°; C2-O3-C4-N5 4°; N5-C6-C7-N8 109°; C6-C7-N8-C9 90°; C7-N8-C9-O10 3°; hydrogen bond N14-H···O10 1.95 Å	0.49
4	C1-C2-O3-C4 80°; C2-O3-C4-N5 4°; N5-C6-C7-N8 -109°; C6-C7-N8-C9 -90°; C7-N8-C9-O10 -3°; hydrogen bond N14-H···O10 1.95 Å	0.51